Calculated acidities (isolated molecules, 298.15 K, ±0.02 eV):

O=C(O)C(=O)C[SiH3]

| ion formed | atom | deprotonation enthalpy (eV) |
| --- | --- | --- |
| O=C(O)C(=O)[CH-][SiH3] | C | 14.384 |
| O=C([O-])C(=O)C[SiH3] | O | 14.470 |

O=C(O)C(=O)Cc1ccc(Cl)cc1

| ion formed | atom | deprotonation enthalpy (eV) |
| --- | --- | --- |
| O=C(O)C(=O)[CH-]c1ccc(Cl)cc1 | C | 13.991 |
| O=C([O-])C(=O)Cc1ccc(Cl)cc1 | O | 14.322 |